Computed bond lengths and angles (isolated molecules, atoms numbered as in the SMILES, hydrogens last)

**C[S@](=O)C(=O)CCC(=O)c1ccc(Cl)cc1**

bond: length (Å)
C1-S2: 1.802
S2=O3: 1.483
S2-C4: 1.855
C4=O5: 1.201
C4-C6: 1.503
C6-C7: 1.516
C7-C8: 1.515
C8=O9: 1.216
C8-C10: 1.489
C10:C11: 1.395
C11:C12: 1.389
C12:C13: 1.388
C13-Cl14: 1.727
C13:C15: 1.392
C15:C16: 1.385
C16:C10: 1.397

angle: value (degrees)
C1-S2-O3: 108.0
C1-S2-C4: 92.5
O3-S2-C4: 107.8
S2-C4-O5: 118.9
S2-C4-C6: 114.7
O5-C4-C6: 126.3
C4-C6-C7: 110.8
C6-C7-C8: 110.9
C7-C8-O9: 120.5
C7-C8-C10: 118.8
O9-C8-C10: 120.8
C8-C10-C11: 122.3
C8-C10-C16: 118.4
C11-C10-C16: 119.3

**C[S@](=O)C(=O)CCC(=O)c1ccc(N)cc1**

bond: length (Å)
C1-S2: 1.801
S2=O3: 1.483
S2-C4: 1.856
C4=O5: 1.201
C4-C6: 1.502
C6-C7: 1.516
C7-C8: 1.518
C8=O9: 1.219
C8-C10: 1.478
C10:C11: 1.399
C11:C12: 1.380
C12:C13: 1.401
C13-N14: 1.384
C13:C15: 1.398
C15:C16: 1.385
C16:C10: 1.396

angle: value (degrees)
C1-S2-O3: 108.1
C1-S2-C4: 92.8
O3-S2-C4: 108.1
S2-C4-O5: 118.7
S2-C4-C6: 114.8
O5-C4-C6: 126.4
C4-C6-C7: 111.0
C6-C7-C8: 110.9
C7-C8-O9: 119.9
C7-C8-C10: 118.7
O9-C8-C10: 121.4
C8-C10-C11: 118.9
C8-C10-C16: 122.6
C11-C10-C16: 118.5

**C[S@](=O)C(=O)CCC(=O)c1cccs1**

bond: length (Å)
C1-S2: 1.802
S2=O3: 1.482
S2-C4: 1.855
C4=O5: 1.201
C4-C6: 1.503
C6-C7: 1.516
C7-C8: 1.515
C8=O9: 1.218
C8-C10: 1.465
C10:C11: 1.376
C11:C12: 1.414
C12:C13: 1.371
C13:S14: 1.704
S14:C10: 1.718

angle: value (degrees)
C1-S2-O3: 108.0
C1-S2-C4: 92.4
O3-S2-C4: 107.8
S2-C4-O5: 118.9
S2-C4-C6: 114.8
O5-C4-C6: 126.2
C4-C6-C7: 110.7
C6-C7-C8: 110.8
C7-C8-O9: 121.3
C7-C8-C10: 117.7
O9-C8-C10: 121.0
C8-C10-C11: 129.2
C8-C10-S14: 119.3
C11-C10-S14: 111.5

**C[S@](=O)C(=O)CCC=O**

bond: length (Å)
C1-S2: 1.803
S2=O3: 1.482
S2-C4: 1.855
C4=O5: 1.201
C4-C6: 1.503
C6-C7: 1.515
C7-C8: 1.503
C8=O9: 1.208

angle: value (degrees)
C1-S2-O3: 108.0
C1-S2-C4: 92.2
O3-S2-C4: 107.6
S2-C4-O5: 119.1
S2-C4-C6: 114.5
O5-C4-C6: 126.4
C4-C6-C7: 110.9
C6-C7-C8: 111.8
C7-C8-O9: 123.5